Calculated reaction enthalpies from bond strengths (gas phase, 298.15 K, bond dissociation enthalpies in kJ/mol, ±2 kJ/mol)

COC(CC(N)=O)=NCCCl + N -> COC(CC(N)=O)=NCN + CCl; broken C-C in COC(CC(N)=O)=NCCCl 330.9, N-H in N 448.6; formed C-N in COC(CC(N)=O)=NCN 329.8, C-H in CCl 414.8; ΔH 779.5 - 744.6 = 34.9 kJ/mol